Conformers (computed, isolated molecules, atoms numbered as in the SMILES, hydrogens last, from a machine-learned potential, ±0.004 eV)

**COC(=O)OB(O)c1nnc[nH]1**

| conformer | shape | energy above the lowest (eV) |
| --- | --- | --- |
| 1 | C1-O2-C3-O4 0°; O2-C3-O5-B6 179°; C3-O5-B6-O7 0°; O5-B6-O7-H16 0°; O5-B6-C8-N9 0°; hydrogen bond O7-H···O4 1.87 Å | 0.000 |
| 2 | C1-O2-C3-O4 0°; O2-C3-O5-B6 -180°; C3-O5-B6-O7 0°; O5-B6-O7-H16 0°; O5-B6-C8-N9 179°; hydrogen bond O7-H···O4 1.91 Å | 0.050 |
| 3 | C1-O2-C3-O4 0°; O2-C3-O5-B6 168°; C3-O5-B6-O7 174°; O5-B6-O7-H16 0°; O5-B6-C8-N9 -166°; hydrogen bond N12-H···O4 1.91 Å | 0.157 |
| 4 | C1-O2-C3-O4 -12°; O2-C3-O5-B6 -74°; C3-O5-B6-O7 176°; O5-B6-O7-H16 -1°; O5-B6-C8-N9 0° | 0.159 |

**CC[C@](O)(CCF)OC**

| conformer | shape | energy above the lowest (eV) |
| --- | --- | --- |
| 1 | C1-C2-C3-O4 -172°; C2-C3-O4-H15 -165°; C2-C3-C5-C6 -174°; C3-C5-C6-F7 -62°; C2-C3-O8-C9 -60° | 0.000 |
| 2 | C1-C2-C3-O4 67°; C2-C3-O4-H15 -166°; C2-C3-C5-C6 -171°; C3-C5-C6-F7 -63°; C2-C3-O8-C9 -58° | 0.021 |
| 3 | C1-C2-C3-O4 65°; C2-C3-O4-H15 -179°; C2-C3-C5-C6 -63°; C3-C5-C6-F7 75°; C2-C3-O8-C9 -53° | 0.090 |
| 4 | C1-C2-C3-O4 -173°; C2-C3-O4-H15 -160°; C2-C3-C5-C6 77°; C3-C5-C6-F7 79°; C2-C3-O8-C9 -58° | 0.108 |
| 5 | C1-C2-C3-O4 -177°; C2-C3-O4-H15 -176°; C2-C3-C5-C6 -89°; C3-C5-C6-F7 177°; C2-C3-O8-C9 -54° | 0.176 |